## Electron affinities of radicals (computed, gas phase, 298.15 K, from a machine-learned potential, ±2 kJ/mol)

| radical | anion | electron affinity (kJ/mol) |
| --- | --- | --- |
| Cc1ccc([CH]C#N)cc1 | Cc1ccc([CH-]C#N)cc1 | 180 |